Calculated heats of reaction (isolated molecules, 298.15 K, ±0.4 to 0.8 kcal/mol):

{"reaction": "CCC(Cl)c1ccc(N)c([N+](=O)[O-])c1 + O → CCC(Cl)c1ccc(N)cc1 + O[N+](=O)[O-]", "reaction_enthalpy_kcal_per_mol": 32.3, "delta_g_kcal_per_mol": 30.5}
{"reaction": "Nc1ccc(C(Cl)CCCl)cc1 + Cl → CCC(Cl)c1ccc(N)cc1 + ClCl", "reaction_enthalpy_kcal_per_mol": 29.0, "delta_g_kcal_per_mol": 28.1}
{"reaction": "CCC(Cl)c1ccc([N+](=O)[O-])c(Cl)c1 + Cl → CCC(Cl)c1ccc([N+](=O)[O-])cc1 + ClCl", "reaction_enthalpy_kcal_per_mol": 22.0, "delta_g_kcal_per_mol": 21.4}
{"reaction": "CCC + O=[N+]([O-])c1ccc(CCl)cc1 → CCC(Cl)c1ccc([N+](=O)[O-])cc1 + C", "reaction_enthalpy_kcal_per_mol": -6.4, "delta_g_kcal_per_mol": -4.2}
{"reaction": "CCC(O)c1cccs1 + Cl → CCC(Cl)c1cccs1 + O", "reaction_enthalpy_kcal_per_mol": -4.2, "delta_g_kcal_per_mol": -4.6}
{"reaction": "CC + CC(Cl)c1cccs1 → CCC(Cl)c1cccs1 + C", "reaction_enthalpy_kcal_per_mol": -3.3, "delta_g_kcal_per_mol": -2.4}
{"reaction": "CC=CCl + O → CCC(O)Cl", "reaction_enthalpy_kcal_per_mol": -13.4, "delta_g_kcal_per_mol": -1.8}
{"reaction": "CCC + OCCl → CCC(O)Cl + C", "reaction_enthalpy_kcal_per_mol": -8.3, "delta_g_kcal_per_mol": -6.6}
{"reaction": "SC(Cl)CCCl + Cl → CCC(S)Cl + ClCl", "reaction_enthalpy_kcal_per_mol": 28.4, "delta_g_kcal_per_mol": 27.8}
{"reaction": "CCC + SCCl → CCC(S)Cl + C", "reaction_enthalpy_kcal_per_mol": -6.3, "delta_g_kcal_per_mol": -4.6}
{"reaction": "CCC(Cl)C([SiH3])Cl + Cl → CCCC([SiH3])Cl + ClCl", "reaction_enthalpy_kcal_per_mol": 30.4, "delta_g_kcal_per_mol": 29.5}
{"reaction": "CC([SiH3])Cl + CCC → CCCC([SiH3])Cl + C", "reaction_enthalpy_kcal_per_mol": -3.1, "delta_g_kcal_per_mol": -1.7}